## Vibrations (calculated, gas phase, harmonic)

### CC(=O)[C@H](O)/C=C/C(=O)c1ccc(F)cc1, C12H11FO3

Harmonic vibrations (cm^-1): 18, 30, 55, 65, 87, 104, 127, 161, 207, 238, 277, 304, 329, 352, 403, 414, 421, 464, 490, 508, 552, 590, 618, 640, 662, 695, 744, 799, 830, 832, 860, 882, 892, 960, 970, 987, 996, 1010, 1032, 1044, 1053, 1116, 1174, 1176, 1215, 1232, 1261, 1270, 1311, 1315, 1331, 1347, 1368, 1402, 1425, 1442, 1475, 1486, 1550, 1637, 1652, 1680, 1725, 1776, 2968, 3049, 3122, 3167, 3171, 3205, 3208, 3220, 3221, 3230, 3691
Zero-point energy: 129.1 kcal/mol
Entropy at 298.15 K (vibrations below 60 cm^-1 counted as 60): 521.8 J/(mol K)
Rotational constants (GHz): 1.461, 0.189, 0.173

### CC(=O)[C@H](O)/C=C/C(=O)c1ccc([N+](=O)[O-])cc1, C12H11NO5

Harmonic vibrations (cm^-1): 17, 27, 48, 55, 63, 82, 85, 125, 154, 176, 229, 246, 266, 297, 304, 348, 414, 416, 427, 462, 493, 513, 534, 556, 602, 635, 653, 682, 712, 730, 768, 806, 855, 858, 874, 885, 902, 962, 987, 992, 1009, 1012, 1032, 1046, 1056, 1121, 1132, 1174, 1196, 1215, 1230, 1260, 1312, 1314, 1341, 1347, 1368, 1386, 1402, 1423, 1436, 1475, 1486, 1530, 1587, 1647, 1652, 1680, 1728, 1777, 2968, 3049, 3121, 3168, 3172, 3207, 3214, 3226, 3237, 3238, 3688
Zero-point energy: 135.7 kcal/mol
Entropy at 298.15 K (vibrations below 60 cm^-1 counted as 60): 560.4 J/(mol K)
Rotational constants (GHz): 1.239, 0.138, 0.128

### CC(=O)[C@H](O)/C=C\C(=O)c1ccc([N+](=O)[O-])cc1, C12H11NO5

Harmonic vibrations (cm^-1): 19, 31, 51, 54, 57, 88, 106, 134, 140, 204, 225, 268, 295, 306, 329, 385, 392, 417, 435, 460, 488, 515, 542, 553, 577, 635, 647, 676, 709, 729, 756, 798, 831, 856, 866, 879, 898, 984, 992, 1005, 1009, 1020, 1033, 1042, 1086, 1122, 1132, 1135, 1196, 1218, 1243, 1260, 1276, 1320, 1328, 1346, 1385, 1404, 1417, 1430, 1451, 1465, 1479, 1530, 1588, 1646, 1650, 1661, 1714, 1768, 3054, 3057, 3130, 3163, 3171, 3194, 3210, 3214, 3237, 3237, 3676
Zero-point energy: 135.8 kcal/mol
Entropy at 298.15 K (vibrations below 60 cm^-1 counted as 60): 554.3 J/(mol K)
Rotational constants (GHz): 1.540, 0.142, 0.135

### CC(=O)/C=C/[C@H](O)C(C)(C)C, C9H16O2

Harmonic vibrations (cm^-1): 33, 54, 72, 139, 143, 151, 215, 241, 253, 260, 273, 293, 310, 349, 358, 391, 417, 451, 523, 548, 586, 612, 761, 830, 863, 922, 954, 956, 965, 1009, 1014, 1033, 1040, 1048, 1084, 1143, 1198, 1235, 1270, 1276, 1286, 1317, 1321, 1379, 1395, 1398, 1403, 1405, 1434, 1478, 1486, 1488, 1492, 1496, 1511, 1512, 1528, 1689, 1738, 2998, 3028, 3031, 3036, 3048, 3099, 3103, 3105, 3114, 3119, 3128, 3133, 3165, 3166, 3170, 3838
Zero-point energy: 147.7 kcal/mol
Entropy at 298.15 K (vibrations below 60 cm^-1 counted as 60): 475.9 J/(mol K)
Rotational constants (GHz): 2.039, 0.513, 0.499

### CC(=O)/C=C/[C@H](O)CC(=O)O, C7H10O4

Harmonic vibrations (cm^-1): 34, 53, 69, 79, 123, 146, 169, 200, 273, 307, 358, 429, 487, 544, 550, 575, 593, 623, 674, 693, 834, 893, 904, 912, 965, 998, 1018, 1047, 1075, 1156, 1177, 1196, 1238, 1254, 1291, 1314, 1336, 1376, 1397, 1418, 1451, 1457, 1473, 1483, 1696, 1759, 1798, 2987, 3042, 3059, 3110, 3111, 3163, 3167, 3200, 3763, 3781
Zero-point energy: 104.8 kcal/mol
Entropy at 298.15 K (vibrations below 60 cm^-1 counted as 60): 458.4 J/(mol K)
Rotational constants (GHz): 3.203, 0.401, 0.371

### CC(=O)CC(=O)/C=C/[C@H](C)O, C8H12O3

Harmonic vibrations (cm^-1): 34, 43, 68, 102, 140, 146, 157, 176, 233, 246, 323, 370, 374, 453, 479, 487, 540, 545, 654, 688, 816, 846, 865, 889, 917, 974, 1017, 1033, 1051, 1055, 1079, 1140, 1188, 1227, 1265, 1275, 1286, 1312, 1334, 1377, 1400, 1402, 1421, 1472, 1481, 1487, 1492, 1507, 1688, 1723, 1772, 2991, 3044, 3052, 3082, 3115, 3136, 3143, 3152, 3167, 3167, 3189, 3833
Zero-point energy: 118.8 kcal/mol
Entropy at 298.15 K (vibrations below 60 cm^-1 counted as 60): 467.2 J/(mol K)
Rotational constants (GHz): 1.680, 0.625, 0.502